## Computed conformers (isolated molecules, atoms numbered as in the SMILES, hydrogens last, ±0.4 kJ/mol)

### CCN(C[C@@H]1CC[C@](C#N)(OC)CC1)[C@H]1CC[C@H]1N(C)C

conformer: shape | ΔE (kJ/mol)
1: C1-C2-N3-C4 68°; C2-N3-C4-C5 -116°; N3-C4-C5-C6 -61°; C7-C8-O11-C12 -180°; C2-N3-C15-C16 -36°; C4 on C5 equatorial; C9 on C8 equatorial; O11 on C8 axial | 0.0
2: C1-C2-N3-C4 126°; C2-N3-C4-C5 -80°; N3-C4-C5-C6 74°; C7-C8-O11-C12 59°; C2-N3-C15-C16 60°; C4 on C5 equatorial; C9 on C8 equatorial; O11 on C8 axial | 7.2
3: C1-C2-N3-C4 62°; C2-N3-C4-C5 130°; N3-C4-C5-C6 -62°; C7-C8-O11-C12 -180°; C2-N3-C15-C16 167°; C4 on C5 equatorial; C9 on C8 equatorial; O11 on C8 axial | 7.4
4: C1-C2-N3-C4 62°; C2-N3-C4-C5 124°; N3-C4-C5-C6 -61°; C7-C8-O11-C12 59°; C2-N3-C15-C16 170°; C4 on C5 equatorial; C9 on C8 equatorial; O11 on C8 axial | 13.6
5: C1-C2-N3-C4 56°; C2-N3-C4-C5 58°; N3-C4-C5-C6 180°; C7-C8-O11-C12 72°; C2-N3-C15-C16 -169° | 21.2

### CCN(C[C@@H]1CC[C@@](C#N)(OC)CC1)[C@H]1CC[C@@H]1N(C)C

1: C1-C2-N3-C4 -65°; C2-N3-C4-C5 101°; N3-C4-C5-C6 -175°; C7-C8-O11-C12 -61°; C2-N3-C15-C16 -170°; C4 on C5 equatorial; C9 on C8 axial; O11 on C8 equatorial | 0.0
2: C1-C2-N3-C4 -79°; C2-N3-C4-C5 152°; N3-C4-C5-C6 -62°; C7-C8-O11-C12 -61°; C2-N3-C15-C16 -65°; C4 on C5 equatorial; C9 on C8 axial; O11 on C8 equatorial | 1.7
3: C1-C2-N3-C4 172°; C2-N3-C4-C5 -83°; N3-C4-C5-C6 -64°; C7-C8-O11-C12 -62°; C2-N3-C15-C16 162°; C4 on C5 equatorial; C9 on C8 axial; O11 on C8 equatorial | 3.5
4: C1-C2-N3-C4 72°; C2-N3-C4-C5 114°; N3-C4-C5-C6 -58°; C7-C8-O11-C12 -177°; C2-N3-C15-C16 86°; C4 on C5 equatorial; C9 on C8 axial; O11 on C8 equatorial | 7.2
5: C1-C2-N3-C4 -166°; C2-N3-C4-C5 158°; N3-C4-C5-C6 -59°; C7-C8-O11-C12 -61°; C2-N3-C15-C16 -82°; C4 on C5 equatorial; C9 on C8 axial; O11 on C8 equatorial | 11.7

### C=Cc1cc(-c2ccccc2)no1

1: C1-C2-C3-C4 -180°; C4-C5-C6-C7 -1° | 0.0
2: C1-C2-C3-C4 -1°; C4-C5-C6-C7 -179° | 3.4

### Oc1cccnc1C1CC1

1: H11-O1-C2-C3 1°; N6-C7-C8-C9 -34° | 0.0
2: H11-O1-C2-C3 170°; N6-C7-C8-C9 -102° | 0.9
3: H11-O1-C2-C3 -179°; N6-C7-C8-C9 -144° | 17.6

### CC(=O)CNC(=O)NC=O

1: C1-C2-C4-N5 168°; C2-C4-N5-C6 -73°; C4-N5-C6-O7 -12°; N5-C6-N8-C9 -7°; C6-N8-C9-O10 3°; hydrogen bond N5-H···O10 1.93 Å | 0.0
2: C1-C2-C4-N5 -17°; C2-C4-N5-C6 87°; C4-N5-C6-O7 -2°; N5-C6-N8-C9 0°; C6-N8-C9-O10 0°; hydrogen bond N5-H···O10 1.92 Å | 1.8
3: C1-C2-C4-N5 -177°; C2-C4-N5-C6 -175°; C4-N5-C6-O7 -3°; N5-C6-N8-C9 180°; C6-N8-C9-O10 -179° | 8.6
4: C1-C2-C4-N5 168°; C2-C4-N5-C6 -85°; C4-N5-C6-O7 -14°; N5-C6-N8-C9 -179°; C6-N8-C9-O10 -179° | 13.7

### CC/C=C/OC[Si](C)(C)C

1: C1-C2-C3-C4 -118°; C3-C4-O5-C6 0°; C4-O5-C6-Si7 180°; O5-C6-Si7-C8 -180° | 0.0
2: C1-C2-C3-C4 -118°; C3-C4-O5-C6 0°; C4-O5-C6-Si7 -90°; O5-C6-Si7-C8 -54° | 7.6
3: C1-C2-C3-C4 -119°; C3-C4-O5-C6 1°; C4-O5-C6-Si7 85°; O5-C6-Si7-C8 160° | 8.3
4: C1-C2-C3-C4 -120°; C3-C4-O5-C6 -166°; C4-O5-C6-Si7 179°; O5-C6-Si7-C8 -180° | 8.5
5: C1-C2-C3-C4 -1°; C3-C4-O5-C6 -166°; C4-O5-C6-Si7 179°; O5-C6-Si7-C8 -180° | 10.4